Vibrations of C[C@@H](c1scnc1/N=C\c1nccnn1)[C@@H]1CCCCCNC1, C16H22N6S (calculated, isolated molecules, harmonic)

Frequencies (harmonic, cm-1): 27, 34, 48, 58, 65, 75, 111, 126, 150, 154, 171, 188, 194, 224, 250, 258, 279, 286, 302, 311, 326, 366, 390, 420, 439, 442, 503, 523, 536, 552, 561, 584, 639, 646, 659, 693, 721, 738, 764, 779, 787, 807, 817, 862, 867, 872, 879, 886, 888, 911, 933, 955, 964, 990, 1002, 1004, 1023, 1028, 1035, 1061, 1076, 1092, 1106, 1117, 1123, 1135, 1163, 1169, 1189, 1202, 1213, 1243, 1263, 1271, 1287, 1300, 1306, 1313, 1321, 1331, 1340, 1365, 1368, 1374, 1382, 1386, 1391, 1401, 1406, 1414, 1420, 1423, 1446, 1473, 1476, 1486, 1487, 1492, 1502, 1508, 1508, 1517, 1537, 1552, 1574, 1595, 1678, 2927, 2991, 3008, 3010, 3021, 3029, 3034, 3036, 3036, 3039, 3061, 3067, 3068, 3080, 3090, 3113, 3118, 3146, 3176, 3208, 3226, 3532
Zero-point energy: 986 kJ/mol
Entropy at 298.15 K (vibrations below 60 cm^-1 counted as 60): 624.3 J/(mol K)
Rotational constants (GHz): 0.371, 0.189, 0.152